Calculated electron affinities of radicals (isolated molecules, 298.15 K, machine-learned potential, ±0.5 kcal/mol)

radical	anion	electron affinity (kcal/mol)
[NH]C(=O)c1cnccc1C=O	[NH-]C(=O)c1cnccc1C=O	83.6